**Enthalpies of isomers (calculated, isolated molecules, 298.15 K, ±1.4 kJ/mol)**

**C10H15BClN5O5S**

isomer: enthalpy above the lowest of these (kJ/mol)
C=C[C@](Cl)(OC(=O)/C=N/O)N(B(O)OC(C)(C)C)c1nnns1: 0
C=C[C@](Cl)(OC(=O)/C=N\O)N(B(O)OC(C)(C)C)c1nnns1: 12

**C9H12O2S3**

CS(=O)(=O)CSSCc1ccccc1: 0
CSc1ccc(SCS(C)(=O)=O)cc1: 34
C[S@](=O)CSSCOc1ccccc1: 101

**C15H26N4O2SSi**

CS[C@]1([Si](C)(C)C)C[C@@H](NC(=O)C2CCC2)N(C#N)[C@@H](C=O)N1: 0
CS[C@]1([Si](C)(C)C)C[C@H](NC(=O)C2CCC2)N(C#N)[C@H](C=O)N1: 4
CS[C@]1([Si](C)(C)C)C[C@@H](NC(=O)C2CCC2)N(C#N)[C@H](C=O)N1: 6
CS[C@]1([Si](C)(C)C)C[C@H](NC(=O)C2CCC2)N(C#N)[C@@H](C=O)N1: 12